**Computed geometry of CN[C@]1(NN)C[C@@H](C(C)=O)[C@@H](C#N)C[C@H]1C(N)=O, C11H19N5O2 (gas phase, Å, at the energy minimum)**

37
C11H19N5O2
C -2.333 -1.325 1.869
N -1.153 -1.452 1.019
C -0.992 -0.418 0.005
N -2.164 -0.388 -0.880
N -2.316 -1.652 -1.540
C 0.315 -0.728 -0.746
C 1.522 -0.728 0.186
C 2.872 -1.037 -0.459
C 2.994 -1.019 -1.956
O 3.823 -1.256 0.259
C 1.642 0.605 0.952
C 2.081 1.688 0.060
N 2.431 2.534 -0.647
C 0.320 0.951 1.650
C -0.885 0.953 0.698
C -0.871 2.135 -0.276
N -0.874 3.357 0.317
O -0.910 2.026 -1.489
H -3.237 -1.051 1.319
H -2.163 -0.582 2.649
H -2.497 -2.278 2.367
H -1.233 -2.320 0.502
H -2.029 0.356 -1.554
H -3.307 -1.816 -1.642
H -1.919 -1.622 -2.472
H 0.210 -1.712 -1.207
H 0.435 0.008 -1.542
H 1.373 -1.490 0.952
H 4.014 -1.259 -2.237
H 2.302 -1.731 -2.406
H 2.728 -0.028 -2.331
H 2.426 0.488 1.701
H 0.421 1.905 2.168
H 0.148 0.185 2.405
H -1.789 1.092 1.296
H -0.711 4.146 -0.283
H -0.673 3.462 1.292

Rotational constants (GHz): 0.536, 0.390, 0.311